# Calculated reaction enthalpies from bond strengths (gas phase, 298.15 K, bond dissociation enthalpies in kJ/mol, from a machine-learned potential, ±2 kJ/mol)

NC(=O)c1cccc(OCC(F)(F)F)c1 + ammonia, N → NCC(F)(F)F + NC(=O)c1cccc(O)c1; broken C-O in NC(=O)c1cccc(OCC(F)(F)F)c1 278.5, N-H in ammonia, N 448.6; formed C-N in NCC(F)(F)F 374.2, O-H in NC(=O)c1cccc(O)c1 370.9; ΔH 727.1 - 745.1 = -18.0 kJ/mol

CCCCCCC(C)=O + hydrogen bromide, Br → CC(=O)CCCCCCBr + hydrogen, [H][H]; broken C-H in CCCCCCC(C)=O 424.1, Br-H in hydrogen bromide, Br 364.7; formed C-Br in CC(=O)CCCCCCBr 297.8, H-H in hydrogen, [H][H] 435.4; ΔH 788.8 - 733.2 = 55.6 kJ/mol

CC(C)CNC(=O)OCC1CC1 + methane, C → CNC(=O)OCC1CC1 + isobutane, CC(C)C; broken N-C in CC(C)CNC(=O)OCC1CC1 406.1, C-H in methane, C 438.0; formed N-C in CNC(=O)OCC1CC1 397.4, C-H in isobutane, CC(C)C 425.8; ΔH 844.1 - 823.2 = 20.9 kJ/mol

C=CC=CC=Cc1ccccc1 + hydrogen fluoride, F → C=CC=CF + styrene, C=Cc1ccccc1; broken C-C in C=CC=CC=Cc1ccccc1 498.4, F-H in hydrogen fluoride, F 570.3; formed C-F in C=CC=CF 520.4, C-H in styrene, C=Cc1ccccc1 464.1; ΔH 1068.7 - 984.5 = 84.2 kJ/mol